# Deprotonation enthalpies (calculated, isolated molecules, 298.15 K, ±2 kJ/mol)

## C#CCC1C(=O)NC1CCl

{"ion_formed": "C#CCC1C(=O)[N-]C1CCl", "atom": "N", "deprotonation_enthalpy_kj_per_mol": 1462.2}
{"ion_formed": "C#CC[C-]1C(=O)NC1CCl", "atom": "C", "deprotonation_enthalpy_kj_per_mol": 1520.8}
{"ion_formed": "[C-]#CCC1C(=O)NC1CCl", "atom": "C", "deprotonation_enthalpy_kj_per_mol": 1540.4}

## C#CCC1C(=O)NC1COC

{"ion_formed": "C#CCC1C(=O)[N-]C1COC", "atom": "N", "deprotonation_enthalpy_kj_per_mol": 1479.1}
{"ion_formed": "C#CC[C-]1C(=O)NC1COC", "atom": "C", "deprotonation_enthalpy_kj_per_mol": 1542.6}
{"ion_formed": "[C-]#CCC1C(=O)NC1COC", "atom": "C", "deprotonation_enthalpy_kj_per_mol": 1554.2}

## C#CCC1C(=O)NC1c1ccc(Cl)cc1

{"ion_formed": "C#CCC1C(=O)[N-]C1c1ccc(Cl)cc1", "atom": "N", "deprotonation_enthalpy_kj_per_mol": 1447.8}
{"ion_formed": "C#CC[C-]1C(=O)NC1c1ccc(Cl)cc1", "atom": "C", "deprotonation_enthalpy_kj_per_mol": 1516.9}
{"ion_formed": "[C-]#CCC1C(=O)NC1c1ccc(Cl)cc1", "atom": "C", "deprotonation_enthalpy_kj_per_mol": 1531.6}

## C#CCC1CC(=O)N1

{"ion_formed": "C#CCC1CC(=O)[N-]1", "atom": "N", "deprotonation_enthalpy_kj_per_mol": 1481.6}
{"ion_formed": "[C-]#CCC1CC(=O)N1", "atom": "C", "deprotonation_enthalpy_kj_per_mol": 1547.4}
{"ion_formed": "C#CCC1[CH-]C(=O)N1", "atom": "C", "deprotonation_enthalpy_kj_per_mol": 1551.3}

## C#CCC1NC(=O)C1CC(=O)O

{"ion_formed": "C#CCC1NC(=O)C1CC(=O)[O-]", "atom": "O", "deprotonation_enthalpy_kj_per_mol": 1398.6}
{"ion_formed": "C#CCC1[N-]C(=O)C1CC(=O)O", "atom": "N", "deprotonation_enthalpy_kj_per_mol": 1472.4}
{"ion_formed": "C#CCC1NC(=O)C1[CH-]C(=O)O", "atom": "C", "deprotonation_enthalpy_kj_per_mol": 1487.8}
{"ion_formed": "[C-]#CCC1NC(=O)C1CC(=O)O", "atom": "C", "deprotonation_enthalpy_kj_per_mol": 1519.8}
{"ion_formed": "C#CCC1NC(=O)[C-]1CC(=O)O", "atom": "C", "deprotonation_enthalpy_kj_per_mol": 1535.6}

## C#CCC1NC(=O)C1[SiH3]

{"ion_formed": "C#CCC1[N-]C(=O)C1[SiH3]", "atom": "N", "deprotonation_enthalpy_kj_per_mol": 1461.7}
{"ion_formed": "C#CCC1NC(=O)[C-]1[SiH3]", "atom": "C", "deprotonation_enthalpy_kj_per_mol": 1488.2}
{"ion_formed": "[C-]#CCC1NC(=O)C1[SiH3]", "atom": "C", "deprotonation_enthalpy_kj_per_mol": 1540.6}

## C=C(C)C1C(=O)NC1CO

{"ion_formed": "C=C(C)C1C(=O)[N-]C1CO", "atom": "N", "deprotonation_enthalpy_kj_per_mol": 1452.8}
{"ion_formed": "C=C(C)[C-]1C(=O)NC1CO", "atom": "C", "deprotonation_enthalpy_kj_per_mol": 1476.6}
{"ion_formed": "C=C(C)C1C(=O)NC1C[O-]", "atom": "O", "deprotonation_enthalpy_kj_per_mol": 1512.4}

## C=C(C)C1C(=O)NC1N(C)C

{"ion_formed": "C=C(C)C1C(=O)[N-]C1N(C)C", "atom": "N", "deprotonation_enthalpy_kj_per_mol": 1471.3}
{"ion_formed": "C=C(C)[C-]1C(=O)NC1N(C)C", "atom": "C", "deprotonation_enthalpy_kj_per_mol": 1493.0}

## C=C(C)C1C(=O)NC1S(C)(=O)=O

{"ion_formed": "C=C(C)C1C(=O)[N-]C1S(C)(=O)=O", "atom": "N", "deprotonation_enthalpy_kj_per_mol": 1412.2}
{"ion_formed": "C=C(C)[C-]1C(=O)NC1S(C)(=O)=O", "atom": "C", "deprotonation_enthalpy_kj_per_mol": 1426.0}
{"ion_formed": "C=C(C)C1C(=O)NC1S([CH2-])(=O)=O", "atom": "C", "deprotonation_enthalpy_kj_per_mol": 1475.6}
{"ion_formed": "C=C(C)C1C(=O)N[C-]1S(C)(=O)=O", "atom": "C", "deprotonation_enthalpy_kj_per_mol": 1495.9}

## C=C(C)C1NC(=O)C1CCO

{"ion_formed": "C=C(C)C1[N-]C(=O)C1CCO", "atom": "N", "deprotonation_enthalpy_kj_per_mol": 1449.7}
{"ion_formed": "C=C(C)C1NC(=O)[C-]1CCO", "atom": "C", "deprotonation_enthalpy_kj_per_mol": 1514.1}
{"ion_formed": "C=C(C)C1NC(=O)C1CC[O-]", "atom": "O", "deprotonation_enthalpy_kj_per_mol": 1536.2}

## C=C(C)C1NC(=O)C1CN

{"ion_formed": "C=C(C)C1[N-]C(=O)C1CN", "atom": "N", "deprotonation_enthalpy_kj_per_mol": 1476.8}
{"ion_formed": "C=C(C)C1NC(=O)[C-]1CN", "atom": "C", "deprotonation_enthalpy_kj_per_mol": 1543.0}
{"ion_formed": "C=C(C)C1NC(=O)C1C[NH-]", "atom": "N", "deprotonation_enthalpy_kj_per_mol": 1612.7}

## C=C(C)C1NC(=O)C1N

{"ion_formed": "C=C(C)C1[N-]C(=O)C1N", "atom": "N", "deprotonation_enthalpy_kj_per_mol": 1481.5}
{"ion_formed": "C=C(C)C1NC(=O)[C-]1N", "atom": "C", "deprotonation_enthalpy_kj_per_mol": 1557.2}